## Reaction enthalpies from bond strengths (calculated, isolated molecules, 298.15 K, bond dissociation enthalpies in kJ/mol, ±2 kJ/mol)

C=C(C)CCOC=O + ClCl -> C=C(CCl)CCOC=O + Cl
Broken: C-H in C=C(C)CCOC=O 371.0, Cl-Cl in ClCl 242.0
Formed: C-Cl in C=C(CCl)CCOC=O 297.6, H-Cl in Cl 431.1
ΔH = 613.0 - 728.7 = -115.7 kJ/mol

CC#CCCOC=O + S -> CC#CCS + COC=O
Broken: C-C in CC#CCCOC=O 326.9, S-H in S 380.5
Formed: C-S in CC#CCS 257.1, C-H in COC=O 417.2
ΔH = 707.4 - 674.3 = 33.1 kJ/mol

CC(=O)NCCOC=O + S -> CC(=O)NS + CCOC=O
Broken: N-C in CC(=O)NCCOC=O 406.2, S-H in S 380.5
Formed: N-S in CC(=O)NS 303.6, C-H in CCOC=O 430.7
ΔH = 786.7 - 734.3 = 52.4 kJ/mol